Calculated vibrations of N#C/C=C/c1onc(S(=O)(=O)CC(=O)/C=N/O)c1/C=N\OC(N)=O, C11H9N5O7S (isolated molecules, harmonic)

Frequencies (harmonic, cm-1): 22, 28, 36, 46, 51, 62, 80, 96, 108, 115, 119, 123, 158, 160, 168, 188, 208, 219, 236, 248, 264, 315, 320, 343, 354, 385, 395, 468, 471, 500, 507, 517, 539, 548, 552, 577, 592, 615, 626, 631, 658, 685, 717, 775, 793, 801, 822, 856, 877, 899, 914, 948, 956, 977, 985, 1012, 1018, 1036, 1046, 1128, 1138, 1169, 1194, 1253, 1265, 1300, 1310, 1314, 1326, 1327, 1386, 1402, 1427, 1428, 1436, 1477, 1602, 1605, 1654, 1681, 1696, 1747, 1841, 2277, 3087, 3160, 3163, 3204, 3212, 3218, 3614, 3738, 3752
Zero-point energy: 570 kJ/mol
Entropy at 298.15 K (vibrations below 60 cm^-1 counted as 60): 679.4 J/(mol K)
Rotational constants (GHz): 0.323, 0.167, 0.131